Bonds broken and formed (calculated, gas phase, 298.15 K, bond dissociation enthalpies in kcal/mol, machine-learned potential, ±0.5 kcal/mol):

CP(C)C=CC1CC1 + hydrogen bromide (Br) -> BrC=CC1CC1 + CPC; broken C-P in CP(C)C=CC1CC1 84.8, Br-H in hydrogen bromide (Br) 87.2; formed C-Br in BrC=CC1CC1 81.4, P-H in CPC 80.1; ΔH 172.0 - 161.5 = 10.5 kcal/mol

CC(CCl)N=[N+]=[N-] + hydrogen ([H][H]) -> chloromethane (CCl) + CCN=[N+]=[N-]; broken C-C in CC(CCl)N=[N+]=[N-] 79.1, H-H in hydrogen ([H][H]) 104.1; formed C-H in chloromethane (CCl) 99.1, C-H in CCN=[N+]=[N-] 90.1; ΔH 183.2 - 189.2 = -6.0 kcal/mol